# Isomers (computed, gas phase, 298.15 K)

## C8H11NS (±0.5 kcal/mol)

isomer: ΔH relative to the lowest isomer listed (kcal/mol)
Nc1cccc(CCS)c1: 0.0
NC[C@H](S)c1ccccc1: 6.2
NCSCc1ccccc1: 7.1
CCSCc1ccncc1: 8.6

## C8H12OSSi (±0.5 kcal/mol)

CC(=O)CC[SiH2]c1cccs1: 0.0
CS[SiH2]COc1ccccc1: 1.0
c1csc(CO[SiH2]C2CC2)c1: 6.3
COc1ccc([SiH2]CS)cc1: 10.3

## C5H4BrF3 (±0.4 kcal/mol)

FC(F)(F)[C@H]1C=C(Br)C1: 0.0
FC(F)(F)C=C=CCBr: 7.9
C#C[C@H](Br)CC(F)(F)F: 9.7
FC(F)(F)[C@H]1[C@H]2[C@@H](Br)[C@H]21: 24.6

## C10H16O4 (±0.2 kcal/mol)

CC(=O)O/C=C/C(=O)OCC(C)(C)C: 0.0
CC(=O)O/C=C\C(=O)OCC(C)(C)C: 2.0

## C7H15NS (±0.19 kcal/mol)

CN(C)[C@H]1CCC[C@H]1S: 0.0
CN(C)[C@H]1CCC[C@@H]1S: 1.1

## C3H5BN4O2S (±0.5 kcal/mol)

Nc1nncc(SB(O)O)n1: 0.0
Nc1nncnc1SB(O)O: 2.7

## C10H19N (±0.2 kcal/mol)

C=C(C)CN(C)/C=C/C(C)C: 0.0
C=C(C)CN(C)/C=C\C(C)C: 3.9

## C13H17NO (±0.7 kcal/mol)

CC(C)/C=N/C(=O)CCc1ccccc1: 0.0
CC(C)CC(=O)/C=C/c1ccc(N)cc1: 0.5
CCc1cc(NC(C)=O)cc(C2CC2)c1: 1.2
CC(C)[C@H](CO)Cc1ccc(C#N)cc1: 2.8
NCCC(=O)/C=C/CCc1ccccc1: 10.7
C=C[C@H](N/C=C\OC)c1ccc(C)cc1: 39.5
C/N=C(\Cc1ccc(OC)cc1)C1CC1: 40.0
C#CCC[C@H](CN)c1ccc(OC)cc1: 47.9